Conformers (calculated, isolated molecules, atoms numbered as in the SMILES, hydrogens last, ±0.004 eV):

CO[C@H](CC(C)=O)C(=O)O:

{"conformer": "1", "shape": "C1-O2-C3-C4 -130°; O2-C3-C4-C5 71°; C3-C4-C5-C6 -168°; O2-C3-C8-O9 -179°; C3-C8-O10-H20 1°; hydrogen bond O10-H···O2 1.90 Å", "delta_e_ev": 0.000}
{"conformer": "2", "shape": "C1-O2-C3-C4 -82°; O2-C3-C4-C5 88°; C3-C4-C5-C6 -170°; O2-C3-C8-O9 170°; C3-C8-O10-H20 4°; hydrogen bond O10-H···O2 1.87 Å", "delta_e_ev": 0.034}
{"conformer": "3", "shape": "C1-O2-C3-C4 -170°; O2-C3-C4-C5 157°; C3-C4-C5-C6 -168°; O2-C3-C8-O9 10°; C3-C8-O10-H20 -5°; hydrogen bond O10-H···O7 1.80 Å", "delta_e_ev": 0.048}
{"conformer": "4", "shape": "C1-O2-C3-C4 -171°; O2-C3-C4-C5 -51°; C3-C4-C5-C6 161°; O2-C3-C8-O9 -134°; C3-C8-O10-H20 14°; hydrogen bond O10-H···O7 1.79 Å", "delta_e_ev": 0.049}
{"conformer": "5", "shape": "C1-O2-C3-C4 -67°; O2-C3-C4-C5 -42°; C3-C4-C5-C6 -65°; O2-C3-C8-O9 170°; C3-C8-O10-H20 3°; hydrogen bond O10-H···O2 1.88 Å", "delta_e_ev": 0.051}

CO[C@H](CCN)C(=O)O:

{"conformer": "1", "shape": "C1-O2-C3-C4 -169°; O2-C3-C4-C5 -173°; C3-C4-C5-N6 -46°; C4-C5-N6-H18 -176°; O2-C3-C7-O8 15°; hydrogen bond O9-H···N6 1.85 Å", "delta_e_ev": 0.000}
{"conformer": "2", "shape": "C1-O2-C3-C4 -167°; O2-C3-C4-C5 136°; C3-C4-C5-N6 65°; C4-C5-N6-H18 81°; O2-C3-C7-O8 4°; hydrogen bond O9-H···N6 1.79 Å", "delta_e_ev": 0.016}
{"conformer": "3", "shape": "C1-O2-C3-C4 -165°; O2-C3-C4-C5 65°; C3-C4-C5-N6 63°; C4-C5-N6-H18 72°; O2-C3-C7-O8 10°", "delta_e_ev": 0.032}
{"conformer": "4", "shape": "C1-O2-C3-C4 -75°; O2-C3-C4-C5 -49°; C3-C4-C5-N6 -54°; C4-C5-N6-H18 177°; O2-C3-C7-O8 174°; hydrogen bond O9-H···O2 1.91 Å", "delta_e_ev": 0.032}
{"conformer": "5", "shape": "C1-O2-C3-C4 -73°; O2-C3-C4-C5 -56°; C3-C4-C5-N6 74°; C4-C5-N6-H18 170°; O2-C3-C7-O8 174°; hydrogen bond O9-H···O2 1.87 Å", "delta_e_ev": 0.042}

CO[C@H](CN(C)C)C(=O)O:

{"conformer": "1", "shape": "C1-O2-C3-C4 -161°; O2-C3-C4-N5 173°; C3-C4-N5-C6 157°; O2-C3-C8-O9 -15°; C3-C8-O10-H23 -11°; hydrogen bond O10-H···N5 1.76 Å", "delta_e_ev": 0.000}
{"conformer": "2", "shape": "C1-O2-C3-C4 62°; O2-C3-C4-N5 166°; C3-C4-N5-C6 -79°; O2-C3-C8-O9 -10°; C3-C8-O10-H23 -7°; hydrogen bond O10-H···N5 1.77 Å", "delta_e_ev": 0.088}
{"conformer": "3", "shape": "C1-O2-C3-C4 -96°; O2-C3-C4-N5 69°; C3-C4-N5-C6 79°; O2-C3-C8-O9 178°; C3-C8-O10-H23 0°; hydrogen bond O10-H···O2 1.86 Å", "delta_e_ev": 0.089}
{"conformer": "4", "shape": "C1-O2-C3-C4 -167°; O2-C3-C4-N5 86°; C3-C4-N5-C6 -68°; O2-C3-C8-O9 13°; C3-C8-O10-H23 -179°", "delta_e_ev": 0.144}
{"conformer": "5", "shape": "C1-O2-C3-C4 -155°; O2-C3-C4-N5 80°; C3-C4-N5-C6 -62°; O2-C3-C8-O9 -165°; C3-C8-O10-H23 -2°; hydrogen bond O10-H···O2 1.97 Å", "delta_e_ev": 0.150}

CO[C@H](CN)C(=O)O:

{"conformer": "1", "shape": "C1-O2-C3-C4 -173°; O2-C3-C4-N5 -57°; C3-C4-N5-H15 -171°; O2-C3-C6-O7 -103°; C3-C6-O8-H17 8°; hydrogen bond O8-H···N5 1.78 Å", "delta_e_ev": 0.000}
{"conformer": "2", "shape": "C1-O2-C3-C4 -162°; O2-C3-C4-N5 169°; C3-C4-N5-H15 -80°; O2-C3-C6-O7 -11°; C3-C6-O8-H17 -11°; hydrogen bond O8-H···N5 1.80 Å", "delta_e_ev": 0.077}
{"conformer": "3", "shape": "C1-O2-C3-C4 -165°; O2-C3-C4-N5 63°; C3-C4-N5-H15 179°; O2-C3-C6-O7 7°; C3-C6-O8-H17 -179°", "delta_e_ev": 0.099}
{"conformer": "4", "shape": "C1-O2-C3-C4 -156°; O2-C3-C4-N5 63°; C3-C4-N5-H15 -53°; O2-C3-C6-O7 -163°; C3-C6-O8-H17 -3°; hydrogen bond O8-H···O2 2.00 Å", "delta_e_ev": 0.116}
{"conformer": "5", "shape": "C1-O2-C3-C4 -168°; O2-C3-C4-N5 60°; C3-C4-N5-H15 65°; O2-C3-C6-O7 -160°; C3-C6-O8-H17 177°", "delta_e_ev": 0.123}

CO[C@H](C[S@@](C)=O)C(=O)O:

{"conformer": "1", "shape": "C1-O2-C3-C4 -176°; O2-C3-C4-S5 -33°; C3-C4-S5-C6 -168°; O2-C3-C8-O9 -124°; C3-C8-O10-H20 13°; hydrogen bond O10-H···O7 1.68 Å", "delta_e_ev": 0.000}
{"conformer": "2", "shape": "C1-O2-C3-C4 -134°; O2-C3-C4-S5 71°; C3-C4-S5-C6 -89°; O2-C3-C8-O9 -177°; C3-C8-O10-H20 1°; hydrogen bond O10-H···O2 1.91 Å", "delta_e_ev": 0.021}
{"conformer": "3", "shape": "C1-O2-C3-C4 -163°; O2-C3-C4-S5 78°; C3-C4-S5-C6 -81°; O2-C3-C8-O9 5°; C3-C8-O10-H20 180°", "delta_e_ev": 0.027}
{"conformer": "4", "shape": "C1-O2-C3-C4 -85°; O2-C3-C4-S5 108°; C3-C4-S5-C6 -178°; O2-C3-C8-O9 169°; C3-C8-O10-H20 5°; hydrogen bond O10-H···O2 1.87 Å", "delta_e_ev": 0.063}
{"conformer": "5", "shape": "C1-O2-C3-C4 -164°; O2-C3-C4-S5 -73°; C3-C4-S5-C6 82°; O2-C3-C8-O9 2°; C3-C8-O10-H20 -179°", "delta_e_ev": 0.092}

CO[C@H](Cc1ccc(C#N)cc1)C(=O)O:

{"conformer": "1", "shape": "C1-O2-C3-C4 -82°; O2-C3-C4-C5 -60°; C3-C4-C5-C6 -92°; O2-C3-C13-O14 177°; C3-C13-O15-H26 1°; hydrogen bond O15-H···O2 1.89 Å", "delta_e_ev": 0.000}
{"conformer": "2", "shape": "C1-O2-C3-C4 -167°; O2-C3-C4-C5 66°; C3-C4-C5-C6 96°; O2-C3-C13-O14 12°; C3-C13-O15-H26 -179°", "delta_e_ev": 0.008}
{"conformer": "3", "shape": "C1-O2-C3-C4 -167°; O2-C3-C4-C5 -70°; C3-C4-C5-C6 -108°; O2-C3-C13-O14 6°; C3-C13-O15-H26 -179°", "delta_e_ev": 0.012}
{"conformer": "4", "shape": "C1-O2-C3-C4 -114°; O2-C3-C4-C5 64°; C3-C4-C5-C6 -90°; O2-C3-C13-O14 -180°; C3-C13-O15-H26 0°; hydrogen bond O15-H···O2 1.90 Å", "delta_e_ev": 0.017}
{"conformer": "5", "shape": "C1-O2-C3-C4 -167°; O2-C3-C4-C5 66°; C3-C4-C5-C6 -83°; O2-C3-C13-O14 -160°; C3-C13-O15-H26 177°", "delta_e_ev": 0.028}